# Bond lengths and angles of c1ccc(CCC[C@H]2CCC[C@H](NC3CCCCC3)C2)nc1 (computed, gas phase, atoms numbered as in the SMILES, hydrogens last)

bond	length (Å)
C1:C2	1.390
C2:C3	1.385
C3:C4	1.399
C4-C5	1.501
C5-C6	1.535
C6-C7	1.540
C7-C8	1.528
C8-C9	1.526
C9-C10	1.526
C10-C11	1.526
C11-C12	1.527
C12-N13	1.464
N13-C14	1.459
C14-C15	1.531
C15-C16	1.526
C16-C17	1.524
C17-C18	1.525
C18-C19	1.525
C12-C20	1.525
C4:N21	1.338
N21:C22	1.338
C22:C1	1.387
C20-C8	1.527
C19-C14	1.523

angle	value (degrees)
C2-C1-C22	118.1
C1-C2-C3	118.5
C2-C3-C4	119.5
C3-C4-C5	120.1
C3-C4-N21	122.1
C5-C4-N21	117.6
C4-C5-C6	111.1
C5-C6-C7	114.1
C6-C7-C8	113.5
C7-C8-C9	112.2
C7-C8-C20	110.7
C9-C8-C20	109.0
C8-C9-C10	111.3
C9-C10-C11	111.4